Relaxed molecules: computed positions (Å); atoms in the order of the SMILES, hydrogens last

C=C(C)CN(C)[N+](=O)[O-]:

| atom | x (Å) | y (Å) | z (Å) |
| --- | --- | --- | --- |
| C1 | 0.329 | 2.078 | 1.026 |
| C2 | 0.155 | 1.195 | 0.041 |
| C3 | 1.164 | 0.977 | -1.046 |
| C4 | -1.101 | 0.365 | -0.022 |
| N5 | -0.838 | -1.072 | 0.041 |
| C6 | -0.096 | -1.580 | 1.181 |
| N7 | -0.567 | -1.704 | -1.150 |
| O8 | -0.979 | -1.187 | -2.179 |
| O9 | 0.032 | -2.767 | -1.079 |
| H10 | -0.415 | 2.209 | 1.801 |
| H11 | 1.213 | 2.699 | 1.073 |
| H12 | 1.520 | -0.055 | -1.057 |
| H13 | 2.024 | 1.629 | -0.914 |
| H14 | 0.721 | 1.164 | -2.024 |
| H15 | -1.751 | 0.597 | 0.820 |
| H16 | -1.646 | 0.549 | -0.943 |
| H17 | 0.981 | -1.468 | 1.052 |
| H18 | -0.416 | -0.998 | 2.041 |
| H19 | -0.330 | -2.627 | 1.339 |

O=C1N[C@@H](Cl)[C@@H]1B(O)O:

| atom | x (Å) | y (Å) | z (Å) |
| --- | --- | --- | --- |
| O1 | -1.668 | -0.155 | 1.737 |
| C2 | -0.552 | -0.173 | 1.285 |
| N3 | 0.657 | 0.288 | 1.737 |
| C4 | 1.373 | -0.022 | 0.524 |
| Cl5 | 2.686 | -1.211 | 0.735 |
| C6 | 0.056 | -0.584 | -0.055 |
| B7 | -0.653 | 0.112 | -1.287 |
| O8 | 0.088 | 0.471 | -2.363 |
| O9 | -1.989 | 0.344 | -1.260 |
| H10 | 0.935 | 0.769 | 2.577 |
| H11 | 1.813 | 0.828 | 0.013 |
| H12 | 0.089 | -1.666 | -0.182 |
| H13 | -0.447 | 0.880 | -3.049 |
| H14 | -2.386 | 0.122 | -0.410 |

c1ccc(-c2ccc(C3CCC3)cc2)cc1:

| atom | x (Å) | y (Å) | z (Å) |
| --- | --- | --- | --- |
| C1 | 5.466 | -0.080 | -0.600 |
| C2 | 4.602 | -0.301 | -1.667 |
| C3 | 3.228 | -0.317 | -1.462 |
| C4 | 2.693 | -0.113 | -0.186 |
| C5 | 1.231 | -0.131 | 0.031 |
| C6 | 0.360 | 0.445 | -0.899 |
| C7 | -1.013 | 0.425 | -0.699 |
| C8 | -1.568 | -0.178 | 0.432 |
| C9 | -3.047 | -0.196 | 0.657 |
| C10 | -3.826 | 1.144 | 0.745 |
| C11 | -5.008 | 0.453 | 0.035 |
| C12 | -4.010 | -0.602 | -0.488 |
| C13 | -0.697 | -0.752 | 1.358 |
| C14 | 0.680 | -0.728 | 1.165 |
| C15 | 3.572 | 0.106 | 0.878 |
| C16 | 4.946 | 0.124 | 0.673 |
| H17 | 6.535 | -0.067 | -0.760 |
| H18 | 4.997 | -0.470 | -2.659 |
| H19 | 2.561 | -0.511 | -2.291 |
| H20 | 0.766 | 0.933 | -1.776 |
| H21 | -1.659 | 0.890 | -1.433 |
| H22 | -3.270 | -0.796 | 1.541 |
| H23 | -3.985 | 1.568 | 1.734 |
| H24 | -3.364 | 1.895 | 0.103 |
| H25 | -5.702 | 0.019 | 0.753 |
| H26 | -5.569 | 1.029 | -0.697 |
| H27 | -4.326 | -1.642 | -0.531 |
| H28 | -3.603 | -0.313 | -1.455 |
| H29 | -1.104 | -1.231 | 2.238 |
| H30 | 1.330 | -1.200 | 1.889 |
| H31 | 3.172 | 0.287 | 1.867 |
| H32 | 5.610 | 0.306 | 1.507 |

OB(O)c1ncccc1CCl:

| atom | x (Å) | y (Å) | z (Å) |
| --- | --- | --- | --- |
| O1 | 1.325 | 2.447 | -0.165 |
| B2 | 0.044 | 2.003 | -0.280 |
| O3 | -0.957 | 2.866 | -0.572 |
| C4 | -0.340 | 0.481 | -0.072 |
| N5 | -1.673 | 0.288 | -0.210 |
| C6 | -2.171 | -0.936 | -0.071 |
| C7 | -1.384 | -2.045 | 0.219 |
| C8 | -0.021 | -1.860 | 0.363 |
| C9 | 0.522 | -0.585 | 0.216 |
| C10 | 2.002 | -0.408 | 0.345 |
| Cl11 | 2.804 | -0.723 | -1.231 |
| H12 | 1.381 | 3.390 | -0.330 |
| H13 | -1.782 | 2.364 | -0.601 |
| H14 | -3.242 | -1.036 | -0.193 |
| H15 | -1.834 | -3.021 | 0.327 |
| H16 | 0.630 | -2.697 | 0.581 |
| H17 | 2.419 | -1.129 | 1.042 |
| H18 | 2.277 | 0.599 | 0.629 |

CP(C)CN(C=O)CC(N)=O:

| atom | x (Å) | y (Å) | z (Å) |
| --- | --- | --- | --- |
| C1 | 0.164 | 2.684 | 0.832 |
| P2 | 1.161 | 1.591 | -0.256 |
| C3 | 2.770 | 1.649 | 0.625 |
| C4 | 0.588 | -0.043 | 0.416 |
| N5 | -0.726 | -0.407 | -0.085 |
| C6 | -1.813 | -0.446 | 0.712 |
| O7 | -2.909 | -0.862 | 0.366 |
| C8 | -0.836 | -0.884 | -1.454 |
| C9 | -0.615 | -2.392 | -1.500 |
| N10 | -1.696 | -3.114 | -1.121 |
| O11 | 0.451 | -2.877 | -1.830 |
| H12 | -0.891 | 2.580 | 0.582 |
| H13 | 0.445 | 3.722 | 0.658 |
| H14 | 0.308 | 2.451 | 1.889 |
| H15 | 3.451 | 0.921 | 0.187 |
| H16 | 2.662 | 1.443 | 1.691 |
| H17 | 3.211 | 2.637 | 0.501 |
| H18 | 0.546 | -0.007 | 1.508 |
| H19 | 1.304 | -0.817 | 0.132 |
| H20 | -1.620 | -0.059 | 1.722 |
| H21 | -1.825 | -0.624 | -1.827 |
| H22 | -0.069 | -0.404 | -2.054 |
| H23 | -2.479 | -2.640 | -0.696 |
| H24 | -1.580 | -4.103 | -0.998 |

O=C(COC(F)(F)F)[C@@H](O)[N+](=O)[O-]:

| atom | x (Å) | y (Å) | z (Å) |
| --- | --- | --- | --- |
| O1 | 1.736 | 0.743 | 1.002 |
| C2 | 0.856 | 0.238 | 0.354 |
| C3 | 0.287 | -1.122 | 0.703 |
| O4 | -1.088 | -1.250 | 0.348 |
| C5 | -1.944 | -0.711 | 1.234 |
| F6 | -1.679 | 0.588 | 1.450 |
| F7 | -1.898 | -1.313 | 2.420 |
| F8 | -3.161 | -0.817 | 0.749 |
| C9 | 0.363 | 0.983 | -0.899 |
| O10 | 0.650 | 2.303 | -0.842 |
| N11 | 1.108 | 0.286 | -2.059 |
| O12 | 0.739 | -0.857 | -2.293 |
| O13 | 1.999 | 0.889 | -2.607 |
| H14 | 0.447 | -1.305 | 1.764 |
| H15 | 0.808 | -1.875 | 0.117 |
| H16 | -0.686 | 0.810 | -1.113 |
| H17 | 1.462 | 2.407 | -0.328 |